Calculated reaction enthalpies from bond strengths (gas phase, 298.15 K, bond dissociation enthalpies in kcal/mol, from a machine-learned potential, ±0.5 kcal/mol)

CN(C)CCCCCCO + hydrogen bromide (Br) → CN(C)CCCCCCBr + water (O): ΔH -7.2 kcal/mol
  broken: C-O in CN(C)CCCCCCO 95.7, Br-H in hydrogen bromide (Br) 87.2
  formed: C-Br in CN(C)CCCCCCBr 71.5, O-H in water (O) 118.6

CC(OS(C)(=O)=O)C1CCC1 + chloromethane (CCl) → CC(C)OS(C)(=O)=O + chlorocyclobutane (ClC1CCC1): ΔH -2.4 kcal/mol
  broken: C-C in CC(OS(C)(=O)=O)C1CCC1 91.3, C-Cl in chloromethane (CCl) 83.6
  formed: C-C in CC(C)OS(C)(=O)=O 90.1, C-Cl in chlorocyclobutane (ClC1CCC1) 87.2